Geometry (calculated, isolated molecules, Å, at the energy minimum)

**CO[C@@H]1S[C@@H](NO)[C@@H](F)[C@@]2(CCOCc3ncon3)COC[C@@H]12, C13H20FN3O5S**

43
CO[C@@H]1S[C@@H](NO)[C@@H](F)[C@@]2(CCOCc3ncon3)COC[C@@H]12
N 0.440 2.406 -1.581
H -2.552 1.431 0.440
H 0.010 2.816 -2.402
H 0.517 -1.738 2.044
C -0.532 -0.735 0.373
C -2.088 -0.684 0.261
C -4.783 1.560 -0.699
C -0.129 1.068 -1.399
H 0.380 0.369 -2.062
H -2.723 -0.086 2.248
N 3.916 1.232 0.119
O -1.505 -1.759 2.261
H -5.824 1.263 -0.774
C 1.495 -2.099 -0.510
H 3.841 -0.304 -1.924
H 2.316 2.545 -1.235
N 3.588 -0.561 1.448
H -0.347 -1.755 -1.535
H 1.187 0.571 0.184
H -4.482 2.068 -1.616
H 4.007 -1.808 -0.984
C -0.006 -1.886 -0.506
O -4.035 0.371 -0.499
O 1.809 2.214 -1.981
H -0.477 -2.798 -0.133
O 3.990 1.607 1.466
C -2.678 0.606 -0.262
C -2.562 -1.011 1.681
O 2.091 -1.082 -1.312
C 3.783 0.495 2.165
F -0.378 1.568 0.911
C 0.110 0.602 0.027
C -0.329 -1.079 1.864
C 3.680 -0.051 0.167
H 3.798 0.580 3.238
H -2.417 -1.466 -0.425
H -4.656 2.242 0.145
H 1.733 -3.077 -0.940
C 3.463 -0.864 -1.073
H 1.902 -2.071 0.503
H -3.465 -1.612 1.712
H -0.205 -0.166 2.453
S -1.884 1.076 -1.860

Rotational constants (GHz): 0.407, 0.182, 0.158

**CO[C@@H]1S[C@@H](NO)[C@@H](F)[C@]2(CCOCc3ncon3)COC[C@@H]12, C13H20FN3O5S**

43
CO[C@@H]1S[C@@H](NO)[C@@H](F)[C@]2(CCOCc3ncon3)COC[C@@H]12
H 2.404 -1.809 5.254
N 2.109 -0.804 -0.657
H 0.869 2.147 0.518
C -1.629 1.300 1.054
H -1.254 0.414 3.987
N -0.299 0.969 -4.734
C 0.060 0.320 2.254
H 0.385 1.314 2.576
H -1.994 0.122 -1.349
S 2.712 0.222 1.704
H -1.542 -1.340 0.885
H -2.359 1.311 0.250
C -1.647 2.506 -3.986
O -0.606 -1.135 -2.223
H 0.011 -1.587 0.092
C -1.181 0.494 -3.901
H -1.476 -1.045 3.010
O 1.454 -0.720 3.845
C 1.234 -0.593 2.475
H -2.036 3.505 -3.898
H -2.189 -1.345 -3.537
C -1.531 -0.847 -1.169
H 3.016 -1.218 -0.473
C 2.400 -1.725 4.172
C -0.386 0.446 0.783
C -0.831 -0.905 0.183
H 1.097 -1.575 2.013
H 1.196 -0.748 -2.294
H 2.798 1.182 -0.438
O -2.246 0.694 2.192
H 2.112 -2.682 3.731
H 3.398 -1.458 3.823
N -2.064 1.432 -3.405
O -0.607 2.331 -4.797
H -2.317 -1.609 -1.209
C 2.091 0.484 0.024
O 2.123 -0.578 -2.068
H -0.550 -1.496 -4.209
C -1.249 0.023 2.972
F 0.318 1.442 -1.268
C 0.719 1.175 0.041
C -1.172 -0.947 -3.506
H -1.338 2.332 1.279

Rotational constants (GHz): 0.470, 0.159, 0.140

**CO[C@@H]1S[C@H](NO)[C@@H](F)[C@@]2(CCOCc3ncon3)COC[C@H]12, C13H20FN3O5S**

43
CO[C@@H]1S[C@H](NO)[C@@H](F)[C@@]2(CCOCc3ncon3)COC[C@H]12
O 0.210 3.734 -0.476
H 1.675 -1.145 1.490
C -0.876 3.407 0.399
H 0.669 -2.175 -1.312
H 1.862 0.456 -1.795
C 2.779 -2.836 0.863
H 0.195 0.038 0.523
C -1.535 2.185 -0.226
F -1.635 1.202 -2.933
C 2.489 -1.380 0.799
H 0.952 1.602 0.739
H -1.558 4.256 0.459
H -2.303 -1.021 -2.281
C -2.379 1.304 0.668
N 1.848 -3.806 0.561
H -0.080 0.018 -2.511
O 2.128 -1.070 -0.530
H -2.835 -0.708 2.382
C -2.428 0.232 2.758
H -3.263 1.857 1.009
N 3.947 -3.292 1.215
C -0.358 1.511 -0.952
C 2.531 -4.883 0.754
C 0.666 0.859 -0.004
H 2.816 0.858 -0.376
H -1.775 0.038 3.603
H -1.667 -2.279 -0.353
C -1.793 -0.582 -1.416
H -3.252 0.878 3.076
C 1.920 0.331 -0.716
O -0.225 -2.281 -1.669
O -1.641 0.873 1.773
O 3.787 -4.681 1.149
C 0.264 2.782 -1.540
H -0.484 3.196 1.394
H 3.383 -0.825 1.099
S -3.143 -0.018 -0.352
H 1.309 2.670 -1.825
C -0.887 0.518 -1.976
H 2.212 -5.904 0.640
N -1.013 -1.584 -0.696
H -0.305 3.135 -2.402
H -2.209 2.532 -1.012

Rotational constants (GHz): 0.393, 0.148, 0.140

**CO[C@@H]1S[C@@H]1[C@@H](C)CC[C@H]1CC[C@@H](C(F)F)CCS1, C14H24F2OS2**

43
CO[C@@H]1S[C@@H]1[C@@H](C)CC[C@H]1CC[C@@H](C(F)F)CCS1
C -2.315 1.218 0.510
S 1.101 -2.137 0.944
H -2.114 3.318 0.985
H 2.104 -3.118 -0.935
C 1.862 -2.082 -0.695
H -1.098 1.534 2.250
C -1.848 -1.749 -2.543
H -1.539 1.235 -0.258
H 0.874 1.577 1.145
H 2.054 0.646 -1.049
H -2.338 -1.159 -3.321
H -3.310 2.975 -0.273
H -2.553 0.622 2.554
H 4.279 0.864 -2.091
H 3.453 -1.312 -1.871
C -0.942 -0.567 1.784
H 0.073 -0.295 -0.079
C 3.110 -1.222 -0.834
F 5.237 0.688 -0.362
H -1.565 -1.361 1.369
C -1.728 0.741 1.844
C -3.146 -0.862 -0.852
C 2.734 0.516 1.008
H -0.683 -0.871 2.802
H 1.267 0.616 2.559
C 4.100 1.029 -1.029
H 3.232 1.447 1.277
H -0.807 -1.913 -2.801
H 1.092 -1.754 -1.397
H -3.679 2.629 1.420
F 3.927 2.367 -0.845
S -4.152 0.477 -1.595
C -2.889 2.621 0.666
H 3.235 -0.280 1.558
H -4.150 0.073 0.825
H -2.354 -2.712 -2.444
C 0.343 -0.483 0.961
O -1.866 -1.043 -1.313
C 1.282 0.613 1.466
H 3.902 -1.623 -0.200
C -3.400 0.263 0.063
C 2.916 0.258 -0.495
H -3.700 -1.786 -0.708

Rotational constants (GHz): 0.468, 0.160, 0.152